Reaction thermochemistry, calculated (isolated molecules, 298.15 K, ±3 kJ/mol)

| reaction | type | reaction enthalpy (kJ/mol) | Gibbs energy of reaction (kJ/mol) |
| --- | --- | --- | --- |
| Nc1cccc(NCCl)c1 + ClCl → Nc1cc(NCCl)ccc1Cl + Cl | chlorination of the aromatic ring | -126.4 | -123.4 |
| Nc1cccc(NCCl)c1 + O[N+](=O)[O-] → Nc1ccc([N+](=O)[O-])c(NCCl)c1 + O | nitration of the aromatic ring with nitric acid | -140.3 | -132.5 |
| Nc1cccc(NCCl)c1 + ClCl → Nc1cccc(NC(Cl)Cl)c1 + Cl | chlorination of a saturated carbon | -106.9 | -104.6 |
| Nc1cccc(NCCl)c1 + O[N+](=O)[O-] → Nc1cc(NCCl)cc([N+](=O)[O-])c1 + O | nitration of the aromatic ring with nitric acid | -130.0 | -123.4 |
| O=Cc1nccc(Cl)n1 + OO → O=C(O)c1nccc(Cl)n1 + O | oxidation of the C(=O)-H group with hydrogen peroxide | -361.5 | -354.2 |
| O=Cc1nccc(Cl)n1 + ClCl → O=Cc1ncc(Cl)c(Cl)n1 + Cl | chlorination of the aromatic ring | -107.5 | -105.2 |
| O=Cc1nccc(Cl)n1 + O → OC(O)c1nccc(Cl)n1 | hydration of the carbonyl group | -41.5 | 6.4 |
| O=Cc1nccc(Cl)n1 + C#N → N#CC(O)c1nccc(Cl)n1 | addition of hydrogen cyanide to the carbonyl group | -66.2 | -19.0 |
| COCC=C=CN + Br → COCCC(Br)=CN | addition of hydrogen bromide to the C=C bond | -141.0 | -93.7 |
| COCC=C=CN + ClCl → COC(Cl)C=C=CN + Cl | chlorination of a saturated carbon | -142.7 | -140.1 |
| COCC=C=CN + C=CC=C → COCC=C1CC=CCC1N | Diels-Alder reaction with 1,3-butadiene | -208.4 | -145.9 |
| COCC=C=CN + Br → COCC=CC(N)Br | addition of hydrogen bromide to the C=C bond | -129.4 | -81.5 |
| C=CCC(C=C)CC(C=C)CN + Cl → C=CC(CN)CC(C=C)CC(C)Cl | addition of hydrogen chloride to the C=C bond | -64.9 | -16.6 |
| C=CCC(C=C)CC(C=C)CN + Br → C=CCC(CC(C=C)CN)C(C)Br | addition of hydrogen bromide to the C=C bond | -71.9 | -22.5 |
| C=CCC(C=C)CC(C=C)CN + [H][H] → C=CCC(CC)CC(C=C)CN | hydrogenation of the C=C bond | -115.2 | -77.3 |
| C=CCC(C=C)CC(C=C)CN + ClCl → C=CCC(C=C)C(Cl)C(C=C)CN + Cl | chlorination of a saturated carbon | -121.3 | -115.3 |
| CC(C)(C)N1CCCCC1=O + ClCl → CC(C)(C)N1CC(Cl)CCC1=O + Cl | chlorination of a saturated carbon | -128.6 | -126.0 |
| CC(C)(C)N1CCCCC1=O + ClCl → CC(C)(CCl)N1CCCCC1=O + Cl | chlorination of a saturated carbon | -126.3 | -122.8 |
| CC(C)(C)N1CCCCC1=O + C → CC + CC(C)N1CCCCC1=O | exchange of groups with methane | 2.9 | -4.6 |
| N#Cc1ccc(C(F)(F)F)nn1 + C → C#N + Cc1ccc(C(F)(F)F)nn1 | exchange of groups with methane | 2.0 | -2.4 |
| N#Cc1ccc(C(F)(F)F)nn1 + ClCl → N#Cc1nnc(C(F)(F)F)cc1Cl + Cl | chlorination of the aromatic ring | -108.4 | -105.8 |
| N#Cc1ccc(C(F)(F)F)nn1 + O[N+](=O)[O-] → N#Cc1cc([N+](=O)[O-])c(C(F)(F)F)nn1 + O | nitration of the aromatic ring with nitric acid | -65.5 | -59.4 |
| N#Cc1ccc(C(F)(F)F)nn1 + ClCl → N#Cc1cc(Cl)c(C(F)(F)F)nn1 + Cl | chlorination of the aromatic ring | -100.6 | -97.8 |